Conformers (computed, isolated molecules, atoms numbered as in the SMILES, hydrogens last, machine-learned potential, ±0.1 kcal/mol)

Cc1ccc(NC(=O)Nc2ccc(F)cc2)cc1:

conformer  shape                                                                     ΔE (kcal/mol)
1          C4-C5-N6-C7 62°; C5-N6-C7-O8 174°; N6-C7-N9-C10 -179°; C7-N9-C10-C11 11°  0.00
2          C4-C5-N6-C7 -7°; C5-N6-C7-O8 -1°; N6-C7-N9-C10 6°; C7-N9-C10-C11 117°     0.60
3          C4-C5-N6-C7 161°; C5-N6-C7-O8 2°; N6-C7-N9-C10 -177°; C7-N9-C10-C11 158°  1.12
4          C4-C5-N6-C7 2°; C5-N6-C7-O8 0°; N6-C7-N9-C10 -180°; C7-N9-C10-C11 1°      1.14

Cc1ccc(NC(=O)Nc2ccc(N)cc2)cc1:

conformer  shape                                                                                          ΔE (kcal/mol)
1          C4-C5-N6-C7 -7°; C5-N6-C7-O8 -1°; N6-C7-N9-C10 9°; C7-N9-C10-C11 103°; C12-C13-N14-H28 157°    0.00
2          C4-C5-N6-C7 179°; C5-N6-C7-O8 1°; N6-C7-N9-C10 11°; C7-N9-C10-C11 -108°; C12-C13-N14-H28 -26°  0.12
3          C4-C5-N6-C7 63°; C5-N6-C7-O8 172°; N6-C7-N9-C10 -178°; C7-N9-C10-C11 9°; C12-C13-N14-H28 -28°  0.89
4          C4-C5-N6-C7 62°; C5-N6-C7-O8 174°; N6-C7-N9-C10 -177°; C7-N9-C10-C11 2°; C12-C13-N14-H28 -28°  0.92
5          C4-C5-N6-C7 -16°; C5-N6-C7-O8 2°; N6-C7-N9-C10 -178°; C7-N9-C10-C11 -19°; C12-C13-N14-H28 27°  1.83

N#CCNC(=O)NBr:

conformer  shape                                                  ΔE (kcal/mol)
1          C2-C3-N4-C5 98°; C3-N4-C5-O6 8°; N4-C5-N7-Br8 32°      0.00
2          C2-C3-N4-C5 97°; C3-N4-C5-O6 9°; N4-C5-N7-Br8 -29°     0.10
3          C2-C3-N4-C5 83°; C3-N4-C5-O6 12°; N4-C5-N7-Br8 -166°   2.50
4          C2-C3-N4-C5 170°; C3-N4-C5-O6 -10°; N4-C5-N7-Br8 166°  2.70

N#CCNC(=O)N[C@@H]1CO1:

conformer  shape                                                                                                   ΔE (kcal/mol)
1          C2-C3-N4-C5 83°; C3-N4-C5-O6 10°; N4-C5-N7-C8 -22°; C5-N7-C8-C9 144°; hydrogen bond N4-H···O10 2.19 Å   0.00
2          C2-C3-N4-C5 -141°; C3-N4-C5-O6 7°; N4-C5-N7-C8 -22°; C5-N7-C8-C9 146°; hydrogen bond N4-H···O10 2.22 Å  0.18
3          C2-C3-N4-C5 86°; C3-N4-C5-O6 12°; N4-C5-N7-C8 -168°; C5-N7-C8-C9 173°                                   0.61
4          C2-C3-N4-C5 159°; C3-N4-C5-O6 -8°; N4-C5-N7-C8 -167°; C5-N7-C8-C9 177°                                  1.44
5          C2-C3-N4-C5 166°; C3-N4-C5-O6 -11°; N4-C5-N7-C8 20°; C5-N7-C8-C9 -92°                                   3.09

N#CCNC(=O)NCC#N:

conformer  shape                                                                    ΔE (kcal/mol)
1          C2-C3-N4-C5 82°; C3-N4-C5-O6 11°; N4-C5-N7-C8 -169°; C5-N7-C8-C9 81°     0.00
2          C2-C3-N4-C5 81°; C3-N4-C5-O6 11°; N4-C5-N7-C8 -171°; C5-N7-C8-C9 -177°   0.61
3          C2-C3-N4-C5 -94°; C3-N4-C5-O6 -13°; N4-C5-N7-C8 -171°; C5-N7-C8-C9 93°   0.92
4          C2-C3-N4-C5 78°; C3-N4-C5-O6 154°; N4-C5-N7-C8 -172°; C5-N7-C8-C9 78°    2.26
5          C2-C3-N4-C5 79°; C3-N4-C5-O6 156°; N4-C5-N7-C8 -174°; C5-N7-C8-C9 -158°  2.32

N#CCNC(=O)NOc1ccccc1:

conformer  shape                                                                                     ΔE (kcal/mol)
1          C2-C3-N4-C5 94°; C3-N4-C5-O6 8°; N4-C5-N7-O8 26°; C5-N7-O8-C9 -117°; N7-O8-C9-C10 -175°   0.00
2          C2-C3-N4-C5 105°; C3-N4-C5-O6 6°; N4-C5-N7-O8 -23°; C5-N7-O8-C9 117°; N7-O8-C9-C10 -9°    0.21
3          C2-C3-N4-C5 96°; C3-N4-C5-O6 10°; N4-C5-N7-O8 -23°; C5-N7-O8-C9 114°; N7-O8-C9-C10 172°   0.21
4          C2-C3-N4-C5 103°; C3-N4-C5-O6 164°; N4-C5-N7-O8 -44°; C5-N7-O8-C9 137°; N7-O8-C9-C10 5°   4.03
5          C2-C3-N4-C5 -146°; C3-N4-C5-O6 160°; N4-C5-N7-O8 -43°; C5-N7-O8-C9 137°; N7-O8-C9-C10 2°  5.13